**Computed tautomeric equilibria (gas phase, 298.15 K, from a machine-learned potential, ±0.02 eV)**

{"tautomer_a": "NCc1ccncc1C(N)=O", "tautomer_b": "N=C(O)c1cnccc1CN", "delta_h_a_to_b_ev": 0.488, "delta_g_a_to_b_ev": 0.507}
{"tautomer_a": "C=CCC(=NO)[Si](C)(C)C", "tautomer_b": "C=CCC(N=O)[Si](C)(C)C", "delta_h_a_to_b_ev": 0.658, "delta_g_a_to_b_ev": 0.645}